# Calculated reaction energies (gas phase, 298.15 K, machine-learned potential, ±0.03 eV)

{"reaction": "C#CCCN(C)[N+](=O)[O-] + chlorine (ClCl) → C#CC(Cl)CN(C)[N+](=O)[O-] + hydrogen chloride (Cl)", "heat_of_reaction_ev": -1.131}
{"reaction": "C#CCCN(C)[N+](=O)[O-] + hydrogen ([H][H]) → C=CCCN(C)[N+](=O)[O-]", "heat_of_reaction_ev": -1.749}